Electron affinities of radicals (calculated, gas phase, 298.15 K, ±0.6 kcal/mol)

radical: anion; electron affinity (kcal/mol)
C1CCC2C[N]C2CC1: C1CCC2C[N-]C2CC1; 15.7
C1CCC2CC[N]CCCC2NC1: C1CCC2CC[N-]CCCC2NC1; 18.1
C1CCC2C[N]C3CCCCC23NC1: C1CCC2C[N-]C3CCCCC23NC1; 20.2
C1CCC2CNC3CCCCC23[N]C1: C1CCC2CNC3CCCCC23[N-]C1; 20.6
C1CCC2CCNCCCC2[N]C1: C1CCC2CCNCCCC2[N-]C1; 21.8
C1CCC2CCSCCC2[N]C1: C1CCC2CCSCCC2[N-]C1; 26.0